Tautomers, computed (isolated molecules, 298.15 K, ±0.5 kcal/mol):

{"tautomer_a": "NC(C(=O)O)c1ccncc1", "tautomer_b": "N=C(C(=O)O)C1C=CNC=C1", "delta_h_a_to_b_kcal_per_mol": 20.0, "delta_g_a_to_b_kcal_per_mol": 20.2}
{"tautomer_a": "NC(C(=O)O)c1ccncc1", "tautomer_b": "NC(=C(O)O)c1ccncc1", "delta_h_a_to_b_kcal_per_mol": 19.5, "delta_g_a_to_b_kcal_per_mol": 19.6}
{"tautomer_a": "NC(C(=O)O)c1ccncc1", "tautomer_b": "NC(C(=O)O)=C1C=CNC=C1", "delta_h_a_to_b_kcal_per_mol": 9.6, "delta_g_a_to_b_kcal_per_mol": 9.7}
{"tautomer_a": "NC(C(=O)O)c1ccncc1", "tautomer_b": "N=C(c1ccncc1)C(O)O", "delta_h_a_to_b_kcal_per_mol": 18.0, "delta_g_a_to_b_kcal_per_mol": 18.3}